## Enthalpies of homolysis of CC(CF)CC(N)=O, calculated (gas phase, 298.15 K, ±0.5 kcal/mol)

bond  radicals formed          enthalpy of homolysis (kcal/mol)
C-C   [CH3] + NC(=O)C[CH]CF    89.0
C-C   C[CH]CC(N)=O + [CH2]F    91.5
C-F   [CH2]C(C)CC(N)=O + [F]   114.2
C-C   C[CH]CF + [CH2]C(N)=O    86.5
C-C   [CH2]C(C)CF + N[C]=O     88.4
C-N   CC(CF)C[C]=O + [NH2]     99.2
C-H   [CH2]C(CF)CC(N)=O + [H]  102.2
C-H   C[C](CF)CC(N)=O + [H]    96.4
C-H   CC([CH]F)CC(N)=O + [H]   100.2
C-H   CC([CH]C(N)=O)CF + [H]   95.3
N-H   CC(CF)CC([NH])=O + [H]   112.4